**Proton affinities (computed, gas phase, 298.15 K, from a machine-learned potential, ±0.6 kcal/mol)**

CC(C)(C)C=CC(=O)OC[Si](C)(C)C:

ion formed	atom	proton affinity (kcal/mol)
CC(C)(C)C=CC(=[OH+])OC[Si](C)(C)C	O	210.6
CC(C)(C)C=CC(=O)[OH+]C[Si](C)(C)C	O	192.3

CC(C)(C)COC(=O)C=CN:

ion formed	atom	proton affinity (kcal/mol)
CC(C)(C)COC(=[OH+])C=CN	O	215.3
CC(C)(C)COC(=O)C=C[NH3+]	N	209.1
CC(C)(C)C[OH+]C(=O)C=CN	O	196.1

CC(C)(C)COC(=O)C=Cc1ccc(N)cc1:

ion formed	atom	proton affinity (kcal/mol)
CC(C)(C)COC(=[OH+])C=Cc1ccc(N)cc1	O	217.1
CC(C)(C)COC(=O)C=Cc1ccc([NH3+])cc1	N	208.1

CC=CC(=O)OCc1ccc(Cl)cc1:

ion formed	atom	proton affinity (kcal/mol)
CC=CC(=[OH+])OCc1ccc(Cl)cc1	O	205.8
CC=CC(=O)[OH+]Cc1ccc(Cl)cc1	O	186.9